**Calculated proton affinities (isolated molecules, 298.15 K, ±1.9 kJ/mol)**

**ON=Cc1ccon1**

ion formed: atom | proton affinity (kJ/mol)
ON=Cc1cco[nH+]1: N | 859
O[NH+]=Cc1ccon1: N | 856

**ONc1ccccn1**

ONc1cccc[nH+]1: N | 947
O[NH2+]c1ccccn1: N | 868

**C#CC1CC1N**

C#CC1CC1[NH3+]: N | 905

**CC(=O)CC(C)=CS**

CC(=[OH+])CC(C)=CS: O | 859